**Calculated conformers (gas phase, atoms numbered as in the SMILES, hydrogens last, from a machine-learned potential, ±0.004 eV)**

**CC(C)[C@H]1C[C@H](C(=O)O)OC1=O**

conformer: shape | relative energy (eV)
1: C1-C2-C4-C5 65°; C5-C6-C7-O8 -87°; C6-C7-O9-H24 -176° | 0.000
2: C1-C2-C4-C5 65°; C5-C6-C7-O8 51°; C6-C7-O9-H24 1° | 0.017
3: C1-C2-C4-C5 172°; C5-C6-C7-O8 52°; C6-C7-O9-H24 1° | 0.038
4: C1-C2-C4-C5 70°; C5-C6-C7-O8 62°; C6-C7-O9-H24 -2° | 0.043
5: C1-C2-C4-C5 -70°; C5-C6-C7-O8 91°; C6-C7-O9-H24 178° | 0.048

**CC(C)[C@H]1C[C@@H](C(=O)O)OC1=O**

1: C1-C2-C4-C5 67°; C5-C6-C7-O8 -65°; C6-C7-O9-H24 3° | 0.000
2: C1-C2-C4-C5 50°; C5-C6-C7-O8 -66°; C6-C7-O9-H24 3° | 0.018
3: C1-C2-C4-C5 -58°; C5-C6-C7-O8 -92°; C6-C7-O9-H24 -177° | 0.023
4: C1-C2-C4-C5 172°; C5-C6-C7-O8 -49°; C6-C7-O9-H24 -4° | 0.039

**CC(C)[C@H]1C[C@H](C(N)=O)OC1=O**

1: C1-C2-C4-C5 50°; C5-C6-C7-N8 -124°; C6-C7-N8-H24 -175° | 0.000
2: C1-C2-C4-C5 -54°; C5-C6-C7-N8 -114°; C6-C7-N8-H24 -7° | 0.015
3: C1-C2-C4-C5 175°; C5-C6-C7-N8 -112°; C6-C7-N8-H24 -9° | 0.034
4: C1-C2-C4-C5 68°; C5-C6-C7-N8 -114°; C6-C7-N8-H24 -179° | 0.042